**Enthalpies of isomers (computed, isolated molecules, 298.15 K)**

C8H11ClF2O5 (±0.3 kcal/mol):

isomer	enthalpy above the lowest of these (kcal/mol)
O=C(OC(F)F)[C@]1(CO)OCC[C@H](O)[C@H]1Cl	0.0
O=C(OC(F)F)[C@]1(CO)OCC[C@H](O)[C@@H]1Cl	0.1
O=C(OC(F)F)[C@]1(CO)OCC[C@@H](O)[C@@H]1Cl	1.0
O=C(OC(F)F)[C@]1(CO)OCC[C@@H](O)[C@H]1Cl	1.5

C10H23N5OSSi (±0.3 kcal/mol):

isomer	enthalpy above the lowest of these (kcal/mol)
C[C@@H](Cc1nnsn1)N(C)[C@@H](C)N(O)[Si](C)(C)C	0.0
C[C@H](Cc1nnsn1)N(C)[C@@H](C)N(O)[Si](C)(C)C	0.6

C7H11N3O (±0.5 kcal/mol):

isomer	enthalpy above the lowest of these (kcal/mol)
N#CC1CCN(C(N)=O)CC1	0.0
CC(=O)N[C@H](C)c1cn[nH]c1	13.4
CC(C)(C)c1n[nH]c(C=O)n1	16.9
CN(C)c1nccc(CO)n1	18.2
COc1ncc(N(C)C)cn1	34.1
N#C[C@H](N)C(=O)NCC1CC1	34.6
CN(C)[C@H]1C(=O)N[C@@H]1CC#N	37.5
[N-]=[N+]=NC(=O)C1CCCCC1	38.5
CC[C@H](O)Cc1nccnn1	40.9
C1COCCc2nn[nH]c2C1	44.4
NN[C@H](CO)c1cccnc1	45.4
NCc1noc2c1CCCN2	46.3

C7H11F3 (±0.2 kcal/mol):

isomer	enthalpy above the lowest of these (kcal/mol)
CC(C)C/C=C/C(F)(F)F	0.0
CC(C)C/C=C\C(F)(F)F	2.1

C6H7Cl (±0.17 kcal/mol):

isomer	enthalpy above the lowest of these (kcal/mol)
C#CC[C@H]1C[C@@H]1Cl	0.0
C#CC[C@H]1C[C@H]1Cl	1.1

C10H10ClNO2 (±0.6 kcal/mol):

isomer	enthalpy above the lowest of these (kcal/mol)
CC(=O)[C@H](Cl)NC(=O)c1ccccc1	0.0
N=C(CC(=O)O)Cc1ccc(Cl)cc1	1.2
NC(=O)C/C(O)=C/c1ccc(Cl)cc1	1.8
N#Cc1ccc([C@H](O)[C@H](O)CCl)cc1	16.1
CO[C@H]1NC(=O)[C@@H]1c1ccc(Cl)cc1	25.9
CCC(=O)O/N=C/c1ccc(Cl)cc1	39.9

C5H11NO2 (±0.18 kcal/mol):

isomer	enthalpy above the lowest of these (kcal/mol)
CN(C)/C=C\OCO	0.0
CN(C)/C=C/OCO	1.9

C13H27NO3Si (±0.3 kcal/mol):

isomer	enthalpy above the lowest of these (kcal/mol)
C[Si](C)(C)CO[C@H]1CCO[C@H]2NCC[C@@H](CO)[C@H]12	0.0
C[Si](C)(C)CO[C@H]1CCO[C@H]2NCC[C@H](CO)[C@@H]12	0.2
C[Si](C)(C)CO[C@H]1CCO[C@H]2NCC[C@H](CO)[C@H]12	3.6
C[Si](C)(C)CO[C@H]1CCO[C@H]2NCC[C@@H](CO)[C@@H]12	5.9